# Conformers (computed, gas phase, atoms numbered as in the SMILES, hydrogens last, ±0.4 kJ/mol)

## C=CN1CC[C@@H]([N+](=O)[O-])CC1=O

conformer  shape                              energy above the lowest (kJ/mol)
1          C1-C2-N3-C4 -1°; C5-C6-N7-O8 102°  0.00
2          C1-C2-N3-C4 1°; C5-C6-N7-O8 -122°  1.40
3          C1-C2-N3-C4 -7°; C5-C6-N7-O8 46°   10.01
4          C1-C2-N3-C4 6°; C5-C6-N7-O8 52°    16.18
5          C1-C2-N3-C4 180°; C5-C6-N7-O8 53°  20.24

## CCC(=O)C(=O)C#N

conformer  shape                              energy above the lowest (kJ/mol)
1          C1-C2-C3-O4 0°; C2-C3-C5-O6 0°     0.00
2          C1-C2-C3-O4 101°; C2-C3-C5-O6 -5°  3.98

## O=C(Nc1nc[nH]n1)c1cccc(F)c1

conformer  shape                                                   energy above the lowest (kJ/mol)
1          O1-C2-N3-C4 1°; C2-N3-C4-N5 167°; O1-C2-C9-C10 156°     0.00
2          O1-C2-N3-C4 -153°; C2-N3-C4-N5 -166°; O1-C2-C9-C10 36°  4.59
3          O1-C2-N3-C4 1°; C2-N3-C4-N5 -47°; O1-C2-C9-C10 157°     4.68
4          O1-C2-N3-C4 154°; C2-N3-C4-N5 -26°; O1-C2-C9-C10 140°   5.68